Calculated forces (±0.009 eV/Å), one bond to hydrogen stretched or pressed. Atoms in the order of the SMILES, hydrogens last

molecule	bond	relaxed length (Å)	length (Å)	force on H, away from its neighbour (eV/Å)	energy above the relaxed shape (eV)
CC(=O)N/C(O)=C\C(=O)Cc1ccc(F)cc1	C1–H20	1.089	1.307	-3.992	0.531
COC[C@@H]1N[C@H]1C	C7–H18	1.089	1.306	-3.973	0.529